**Computed dissociation curves (gas phase, molecules kept rigid in the shapes that they have in contact, zero with the same shapes far apart, from a machine-learned potential, ±0.004 eV)**

[SiH3]/C=C/CCl and formaldehyde (C=O), Cl···C:

distance (Å): interaction energy (eV)
- 2.91: -0.086
- 3.11: -0.159
- 3.31: -0.176
- 3.51: -0.166
- 3.71: -0.147
- 4.01: -0.115
- 4.31: -0.089
- 4.81: -0.057
- 5.31: -0.038
- 6.31: -0.018
- 7.31: -0.010
- 9.31: -0.004

CCOC=O and chlorobenzene (Clc1ccccc1), C···Cl:

- 3.68: -0.112
- 3.88: -0.178
- 4.08: -0.193
- 4.28: -0.184
- 4.48: -0.164
- 4.78: -0.131
- 5.08: -0.101
- 5.58: -0.064
- 6.08: -0.041
- 7.08: -0.018
- 8.08: -0.010
- 10.08: -0.003

Oc1cnc[nH]1 and dimethyl ether (COC), H···O:

- 1.34: -0.105
- 1.54: -0.390
- 1.74: -0.449
- 1.94: -0.419
- 2.14: -0.360
- 2.44: -0.270
- 2.74: -0.198
- 3.24: -0.120
- 3.74: -0.076
- 4.74: -0.035
- 5.74: -0.017
- 7.74: -0.007

C=CC[C@@H](C)Cl and chloroform (ClC(Cl)Cl), Cl···H:

- 2.21: -0.086
- 2.41: -0.178
- 2.61: -0.198
- 2.81: -0.186
- 3.01: -0.163
- 3.31: -0.124
- 3.61: -0.092
- 4.11: -0.055
- 4.61: -0.034
- 5.61: -0.015
- 6.61: -0.008
- 8.61: -0.003